Relaxed molecules: calculated positions (Å); atoms in the order of the SMILES, hydrogens last

# C#C/C=C/[N+](=O)[O-]

C1: at (-1.965, -0.978, -1.782)
C2: at (-1.033, -0.482, -1.199)
C3: at (0.074, 0.118, -0.545)
C4: at (0.241, 0.048, 0.776)
N5: at (1.396, 0.677, 1.394)
O6: at (1.475, 0.556, 2.610)
O7: at (2.196, 1.271, 0.688)
H8: at (-2.788, -1.418, -2.290)
H9: at (0.809, 0.648, -1.135)
H10: at (-0.404, -0.442, 1.485)

Double bonds: C3=C4, N5=O6
Triple bond: C1#C2

Angles: C1–C2–C3 178°, C2–C3–C4 122°, C3–C4–N5 120°, C4–N5–O6 116°, C4–N5–O7 119°, O6–N5–O7 125°

C3=C4 E: C2 and N5 on opposite sides

# CN(C)[C@@H]1C(=O)N[C@H]1CC#N

C1: at (-0.478, 1.690, 2.005)
N2: at (0.256, 1.142, 0.869)
C3: at (0.344, 2.126, -0.196)
C4: at (-0.385, -0.053, 0.389)
C5: at (-0.307, -1.265, 1.346)
O6: at (-0.646, -1.495, 2.475)
N7: at (0.341, -2.009, 0.396)
C8: at (0.464, -0.923, -0.573)
C9: at (-0.142, -1.229, -1.935)
C10: at (0.598, -2.302, -2.599)
N11: at (1.207, -3.159, -3.077)
H12: at (-1.493, 2.007, 1.719)
H13: at (0.059, 2.557, 2.386)
H14: at (-0.555, 0.943, 2.789)
H15: at (0.851, 3.014, 0.174)
H16: at (-0.649, 2.421, -0.570)
H17: at (0.923, 1.727, -1.029)
H18: at (-1.408, 0.122, 0.013)
H19: at (0.833, -2.885, 0.471)
H20: at (1.483, -0.548, -0.668)
H21: at (-1.179, -1.541, -1.817)
H22: at (-0.121, -0.340, -2.566)

Double bond: C5=O6
Triple bond: C10#N11

Angles: C1–N2–C3 110°, C1–N2–C4 110°, C3–N2–C4 110°, N2–C4–C5 115°, N2–C4–C8 115°, C5–C4–C8 85°, C4–C5–O6 136°, C4–C5–N7 91°, O6–C5–N7 133°, C5–N7–C8 96°, C4–C8–N7 88°, C4–C8–C9 117°, N7–C8–C9 114°, C8–C9–C10 111°, C9–C10–N11 177°